Calculated positions (pm), a relaxed molecule. Atoms in the order of the SMILES, hydrogens last

## N#CN[C@H](OC(F)(F)F)C(=O)O

Bonds of each atom but hydrogen, with their lengths:
N1: C2 115.9
C2: N1 115.9, N3 134.2
N3: C2 134.2, C4 141.9, H13 101.0
C4: N3 141.9, O5 144.1, C10 152.4, H14 108.8
O5: C4 144.1, C6 135.2
C6: O5 135.2, F7 133.4, F8 133.1, F9 131.5
F7: C6 133.4
F8: C6 133.1
F9: C6 131.5
C10: C4 152.4, O11 119.9, O12 133.1
O11: C10 119.9
O12: C10 133.1, H15 96.7

Angles: N1–C2–N3 178°, C2–N3–C4 119°, N3–C4–O5 113°, N3–C4–C10 107°, O5–C4–C10 105°, C4–O5–C6 116°, O5–C6–F7 112°, O5–C6–F8 112°, O5–C6–F9 108°, F7–C6–F8 107°, F7–C6–F9 109°, F8–C6–F9 109°, C4–C10–O11 123°, C4–C10–O12 111°, O11–C10–O12 126°

C4 [C@H]: H14, O5, C10 anticlockwise seen from N3

Positions:
N1 100.4 314.3 -103.9
C2 33.9 241.0 -43.5
N3 -40.0 157.1 30.7
C4 -4.9 19.7 36.6
O5 -25.8 -48.3 -88.7
C6 85.0 -99.7 -146.7
F7 141.6 -193.9 -71.0
F8 177.8 -6.8 -168.4
F9 49.5 -153.0 -261.5
C10 -100.9 -47.5 134.0
O11 -209.6 -3.8 159.6
O12 -49.5 -160.5 181.9
H13 -139.2 175.3 35.6
H14 98.6 7.7 67.8
H15 -116.8 -201.7 237.8